**Conformers of O=C(C[C@@H]1CCCN1CO)[C@H]1CCCNC1, computed (isolated molecules, atoms numbered as in the SMILES, hydrogens last, from a machine-learned potential, ±0.4 kJ/mol)**

conformer	shape	energy above the lowest (kJ/mol)
1	O1-C2-C3-C4 -50°; C2-C3-C4-C5 60°; C7-N8-C9-O10 66°; N8-C9-O10-H28 -73°; O1-C2-C11-C12 -18°; C2 on C11 equatorial	0.00
2	O1-C2-C3-C4 -11°; C2-C3-C4-C5 -65°; C7-N8-C9-O10 -72°; N8-C9-O10-H28 -49°; O1-C2-C11-C12 94°; C2 on C11 equatorial	3.18
3	O1-C2-C3-C4 -23°; C2-C3-C4-C5 65°; C7-N8-C9-O10 -72°; N8-C9-O10-H28 63°; O1-C2-C11-C12 -107°; C2 on C11 equatorial	5.31
4	O1-C2-C3-C4 80°; C2-C3-C4-C5 78°; C7-N8-C9-O10 -175°; N8-C9-O10-H28 39°; O1-C2-C11-C12 161°; C2 on C11 equatorial; hydrogen bond O10-H···O1 1.90 Å	7.48